## Reaction enthalpies from bond strengths, calculated (gas phase, 298.15 K, bond dissociation enthalpies in kJ/mol, from a machine-learned potential, ±2 kJ/mol)

CCCCOP(=O)(O)O + OO (hydrogen peroxide) → O (water) + CCC(O)COP(=O)(O)O: ΔH -289 kJ/mol
  broken: H-C in CCCCOP(=O)(O)O 419, O-O in OO (hydrogen peroxide) 210
  formed: H-O in O (water) 496, C-O in CCC(O)COP(=O)(O)O 422